Conformers, calculated (gas phase, atoms numbered as in the SMILES, hydrogens last, ±0.4 kJ/mol)

CC/C=C(/Nc1ccccc1)[C@H]1CSCN(C#N)[C@H]1CC#N:

| conformer | shape | energy above the lowest (kJ/mol) |
| --- | --- | --- |
| 1 | C1-C2-C3-C4 -119°; C3-C4-N5-C6 -93°; C4-N5-C6-C7 0°; C3-C4-C12-C13 153°; N16-C19-C20-C21 -155° | 0.00 |
| 2 | C1-C2-C3-C4 -126°; C3-C4-N5-C6 -32°; C4-N5-C6-C7 -16°; C3-C4-C12-C13 111°; N16-C19-C20-C21 -178°; hydrogen bond N5-H···N16 2.21 Å | 0.58 |
| 3 | C1-C2-C3-C4 117°; C3-C4-N5-C6 -105°; C4-N5-C6-C7 12°; C3-C4-C12-C13 157°; N16-C19-C20-C21 -56° | 3.37 |
| 4 | C1-C2-C3-C4 -94°; C3-C4-N5-C6 -1°; C4-N5-C6-C7 -53°; C3-C4-C12-C13 135°; N16-C19-C20-C21 -62°; hydrogen bond N5-H···N18 2.24 Å | 4.25 |
| 5 | C1-C2-C3-C4 -122°; C3-C4-N5-C6 -8°; C4-N5-C6-C7 -57°; C3-C4-C12-C13 -29°; N16-C19-C20-C21 64° | 12.92 |

CC/C=C(/Nc1ccccc1)[C@H]1CSCN(C#N)[C@@H]1CC#N:

| conformer | shape | energy above the lowest (kJ/mol) |
| --- | --- | --- |
| 1 | C1-C2-C3-C4 114°; C3-C4-N5-C6 6°; C4-N5-C6-C7 55°; C3-C4-C12-C13 114°; N16-C19-C20-C21 60° | 0.00 |
| 2 | C1-C2-C3-C4 -133°; C3-C4-N5-C6 125°; C4-N5-C6-C7 -11°; C3-C4-C12-C13 -50°; N16-C19-C20-C21 156° | 5.96 |
| 3 | C1-C2-C3-C4 114°; C3-C4-N5-C6 125°; C4-N5-C6-C7 170°; C3-C4-C12-C13 -51°; N16-C19-C20-C21 157° | 6.04 |
| 4 | C1-C2-C3-C4 -97°; C3-C4-N5-C6 -120°; C4-N5-C6-C7 51°; C3-C4-C12-C13 105°; N16-C19-C20-C21 63° | 6.23 |
| 5 | C1-C2-C3-C4 118°; C3-C4-N5-C6 8°; C4-N5-C6-C7 54°; C3-C4-C12-C13 119°; N16-C19-C20-C21 -66° | 9.42 |

CC/C=C(/OC(=O)c1nsnc1O)[P@](C)CBr:

| conformer | shape | energy above the lowest (kJ/mol) |
| --- | --- | --- |
| 1 | C1-C2-C3-C4 -113°; C3-C4-O5-C6 -85°; C4-O5-C6-O7 3°; O5-C6-C8-N9 -1°; N11-C12-O13-H24 179°; hydrogen bond O13-H···O7 1.86 Å | 0.00 |
| 2 | C1-C2-C3-C4 -116°; C3-C4-O5-C6 84°; C4-O5-C6-O7 -5°; O5-C6-C8-N9 -2°; N11-C12-O13-H24 -179°; hydrogen bond O13-H···O7 1.87 Å | 2.24 |

CC/C=C(/OC)N1CCCN[C@H]2SC[C@@H](N)C[C@@H]2C1:

| conformer | shape | energy above the lowest (kJ/mol) |
| --- | --- | --- |
| 1 | C1-C2-C3-C4 120°; C3-C4-O5-C6 8°; C3-C4-N7-C8 75°; C14-C15-N16-H40 -177° | 0.00 |
| 2 | C1-C2-C3-C4 -99°; C3-C4-O5-C6 -3°; C3-C4-N7-C8 -102°; C14-C15-N16-H40 -59° | 1.00 |
| 3 | C1-C2-C3-C4 86°; C3-C4-O5-C6 -2°; C3-C4-N7-C8 -115°; C14-C15-N16-H40 172° | 2.00 |
| 4 | C1-C2-C3-C4 135°; C3-C4-O5-C6 7°; C3-C4-N7-C8 -142°; C14-C15-N16-H40 -57° | 2.90 |
| 5 | C1-C2-C3-C4 141°; C3-C4-O5-C6 -117°; C3-C4-N7-C8 56°; C14-C15-N16-H40 46°; N11 on C12 equatorial; N16 on C15 axial; C19 on C18 equatorial | 9.27 |

CC/C=C(\OC)N1CCCN[C@H]2SC[C@H](N)C[C@H]2C1:

| conformer | shape | energy above the lowest (kJ/mol) |
| --- | --- | --- |
| 1 | C1-C2-C3-C4 -113°; C3-C4-O5-C6 -105°; C3-C4-N7-C8 -145°; C14-C15-N16-H40 -49°; N11 on C12 axial; N16 on C15 axial; C19 on C18 equatorial | 0.00 |
| 2 | C1-C2-C3-C4 -137°; C3-C4-O5-C6 -61°; C3-C4-N7-C8 -5°; C14-C15-N16-H40 -49°; N11 on C12 axial; N16 on C15 axial; C19 on C18 equatorial | 1.52 |
| 3 | C1-C2-C3-C4 114°; C3-C4-O5-C6 -101°; C3-C4-N7-C8 1°; C14-C15-N16-H40 -175°; N11 on C12 axial; N16 on C15 axial; C19 on C18 equatorial | 2.86 |
| 4 | C1-C2-C3-C4 113°; C3-C4-O5-C6 -103°; C3-C4-N7-C8 -146°; C14-C15-N16-H40 56°; N11 on C12 axial; N16 on C15 axial; C19 on C18 equatorial | 9.44 |
| 5 | C1-C2-C3-C4 -117°; C3-C4-O5-C6 115°; C3-C4-N7-C8 -11°; C14-C15-N16-H40 -177°; N11 on C12 equatorial; N16 on C15 equatorial; C19 on C18 axial | 14.47 |

CC/C=C(\OC)N1CCCN[C@H]2SC[C@H](N)C[C@@H]2C1:

| conformer | shape | energy above the lowest (kJ/mol) |
| --- | --- | --- |
| 1 | C1-C2-C3-C4 -117°; C3-C4-O5-C6 -102°; C3-C4-N7-C8 -151°; C14-C15-N16-H40 -177°; N11 on C12 equatorial; N16 on C15 equatorial; C19 on C18 equatorial | 0.00 |
| 2 | C1-C2-C3-C4 -113°; C3-C4-O5-C6 91°; C3-C4-N7-C8 152°; C14-C15-N16-H40 57°; N11 on C12 equatorial; N16 on C15 equatorial; C19 on C18 equatorial | 1.02 |
| 3 | C1-C2-C3-C4 -114°; C3-C4-O5-C6 100°; C3-C4-N7-C8 -14°; C14-C15-N16-H40 57°; N11 on C12 equatorial; N16 on C15 equatorial; C19 on C18 equatorial | 2.37 |
| 4 | C1-C2-C3-C4 -113°; C3-C4-O5-C6 92°; C3-C4-N7-C8 152°; C14-C15-N16-H40 -69°; N11 on C12 equatorial; N16 on C15 equatorial; C19 on C18 equatorial | 2.42 |
| 5 | C1-C2-C3-C4 -139°; C3-C4-O5-C6 -58°; C3-C4-N7-C8 -9°; C14-C15-N16-H40 56°; N11 on C12 equatorial; N16 on C15 equatorial; C19 on C18 equatorial | 6.24 |